## Conformers of C1CN[C@H]2N[C@H]3CC[C@@H]3[C@H]2SC1, computed (gas phase, atoms numbered as in the SMILES, hydrogens last, ±0.1 kcal/mol)

| conformer | shape | relative energy (kcal/mol) |
| --- | --- | --- |
| 1 | differs in other angles | 0.00 |
| 2 | differs in other angles | 0.20 |
| 3 | differs in other angles | 1.59 |
| 4 | differs in other angles | 2.36 |
| 5 | differs in other angles | 4.18 |